Tautomeric equilibria, calculated (gas phase, 298.15 K, ±1.9 kJ/mol)

tautomer A: tautomer B | ΔH (A to B) (kJ/mol) | ΔG (A to B) (kJ/mol)
- CC(C)C=C(O)C=CCCl: CC(C)CC(=O)C=CCCl | -36 | -35